# Computed enthalpies of isomers (isolated molecules, 298.15 K)

## C12H17F2NO5 (±0.3 kcal/mol)

isomer: relative enthalpy (kcal/mol)
- O=C(O/C=N/O)[C@@H]1O[C@H]2CCC[C@@H](C(F)F)CC[C@@H]2O1: 0.0
- O=C(O/C=N/O)[C@@H]1O[C@H]2CCC[C@H](C(F)F)CC[C@@H]2O1: 0.8
- O=C(O/C=N/O)[C@@H]1O[C@@H]2CCC[C@@H](C(F)F)CC[C@H]2O1: 0.8
- O=C(O/C=N/O)[C@@H]1O[C@H]2CCC[C@@H](C(F)F)CC[C@H]2O1: 3.7

## C9H9ClFN (±0.2 kcal/mol)

- C/N=C(/CF)c1ccc(Cl)cc1: 0.0
- C/N=C(\CF)c1ccc(Cl)cc1: 0.7

## C5H11FN2 (±0.4 kcal/mol)

- CN(/C=C/F)CCN: 0.0
- CN(C)[C@@H]1N[C@@H]1CF: 6.8
- NC[C@@H]1CCN(F)C1: 16.4

## C13H21NO5 (±0.3 kcal/mol)

- COC(=O)[C@@H]1[C@@H](NC(C)=O)CC[C@@H](C(=O)O)C[C@@H]1C: 0.0
- COC(=O)[C@@H]1[C@@H](C)C[C@@H](C(=O)O)CC[C@H]1NC(C)=O: 0.8
- COC(=O)[C@@H]1[C@H](C)C[C@@H](C(=O)O)CC[C@@H]1NC(C)=O: 1.0
- COC(=O)[C@@H]1[C@@H](NC(C)=O)CC[C@H](C(=O)O)C[C@@H]1C: 1.8

## C12H14 (±0.2 kcal/mol)

- C/C(=C/c1ccccc1)C1CC1: 0.0
- C/C(=C\c1ccccc1)C1CC1: 0.3

## C14H14N4O3S (±0.3 kcal/mol)

- NC(=O)[C@@H]1OCSC[C@@H]1NC(=O)c1ncc2ccccc2n1: 0.0
- NC(=O)[C@@H]1OCSC[C@H]1NC(=O)c1ncc2ccccc2n1: 0.1

## C10H11NO3 (±0.2 kcal/mol)

- COc1ccc(/C=N/C(=O)CO)cc1: 0.0
- COc1ccc(/C=N\C(=O)CO)cc1: 3.3

## C9H16F3NO2 (±0.7 kcal/mol)

- CC(C)CNC(=O)[C@@H](CCO)C(F)(F)F: 0.0
- CO/C(CC(C)(C)C)=N/COC(F)(F)F: 19.6